Distorted molecules: calculated positions (Å) and forces (meV/Å, ±9); atoms in the order of the SMILES, hydrogens last

## COC(=S)COC(F)(F)F

Energy above the relaxed shape: 2073 meV

atom	x (Å)	y (Å)	z (Å)	Fx (meV/Å)	Fy (meV/Å)	Fz (meV/Å)
C1	1.263	-0.662	2.074	-170	5	129
O2	0.609	-0.691	0.800	424	-178	1898
C3	0.980	0.205	-0.095	672	-1350	1443
S4	2.152	1.322	0.060	-297	-48	-229
C5	0.243	-0.252	-1.244	-1008	8871	-4257
O6	-1.061	-0.577	-1.232	-2043	-2799	759
C7	-2.057	0.271	-0.937	286	558	193
F8	-2.316	1.116	-1.941	109	-225	84
F9	-3.145	-0.434	-0.695	154	10	-115
F10	-1.789	1.025	0.134	40	-102	-68
H11	0.799	-1.454	2.647	2	-10	56
H12	1.110	0.307	2.543	11	-11	29
H13	2.328	-0.836	1.948	-2	-3	-29
H14	0.132	1.004	-1.882	779	-2908	1312
H15	0.781	-0.634	-2.034	1044	-1810	-1205

## C/C(=C\F)[C@H]1CO1

Energy above the relaxed shape: 6115 meV

atom	x (Å)	y (Å)	z (Å)	Fx (meV/Å)	Fy (meV/Å)	Fz (meV/Å)
C1	0.878	0.072	1.645	13752	135	-31805
C2	-0.253	0.378	0.645	4803	-890	-5402
C3	-1.512	0.314	0.762	-3396	-1369	4319
F4	-1.900	-0.056	2.084	-247	579	-868
C5	0.168	0.433	-0.959	629	1830	1798
C6	0.183	-0.695	-1.824	-2948	-3526	-979
O7	-0.842	0.341	-2.062	1401	21	2335
H8	0.528	-0.017	2.305	-14239	-4266	29737
H9	1.580	0.792	1.525	1835	2504	392
H10	1.611	-0.910	1.222	-2693	2339	1392
H11	-2.411	0.359	0.200	96	314	-995
H12	1.003	1.151	-1.105	-921	-125	-195
H13	-0.277	-1.710	-1.484	703	1909	-116
H14	0.655	-0.892	-2.776	1225	547	386